## Electron affinities of radicals (calculated, isolated molecules, 298.15 K, ±0.6 kcal/mol)

{"radical": "CN(C)[C](CC(C)(C)C)C(=O)NCC(F)(F)F", "anion": "CN(C)[C-](CC(C)(C)C)C(=O)NCC(F)(F)F", "electron_affinity_kcal_per_mol": 36.1}
{"radical": "CN(C)C(CC(C)(C)C)C(=O)[N]CC(F)(F)F", "anion": "CN(C)C(CC(C)(C)C)C(=O)[N-]CC(F)(F)F", "electron_affinity_kcal_per_mol": 79.9}